Geometry and vibrations, computed (gas phase, Å, at the energy minimum)

CP(C)[C@@]12C[C@@H](Br)N[C@H](C=O)[C@@H]1N[C@H](C(=O)O)[C@H]2C(=O)O, C12H18BrN2O5P:

Frequencies (harmonic, cm-1): 14, 37, 41, 50, 63, 73, 77, 99, 113, 123, 143, 170, 183, 194, 205, 217, 222, 231, 249, 272, 299, 308, 317, 330, 367, 402, 424, 455, 529, 551, 561, 618, 628, 633, 650, 657, 672, 684, 699, 720, 734, 745, 761, 814, 829, 841, 875, 884, 893, 908, 940, 961, 968, 990, 1000, 1007, 1067, 1091, 1093, 1126, 1134, 1139, 1156, 1167, 1193, 1201, 1252, 1266, 1279, 1292, 1299, 1316, 1321, 1329, 1335, 1342, 1344, 1364, 1375, 1395, 1417, 1421, 1436, 1464, 1472, 1478, 1485, 1486, 1496, 1528, 1779, 1811, 1818, 2947, 2973, 3032, 3037, 3044, 3059, 3079, 3105, 3114, 3116, 3125, 3130, 3144, 3148, 3452, 3578, 3758, 3760
Zero-point energy: 807 kJ/mol
Entropy at 298.15 K (vibrations below 60 cm^-1 counted as 60): 657.2 J/(mol K)
Rotational constants (GHz): 0.292, 0.182, 0.151

39
CP(C)[C@@]12C[C@@H](Br)N[C@H](C=O)[C@@H]1N[C@H](C(=O)O)[C@H]2C(=O)O
H 1.8247 -0.7976 2.9767
H -2.9722 -0.3617 -1.7564
H 1.7078 -3.2969 1.7370
C -1.7283 1.1520 -1.0804
N 0.4749 0.5748 -2.0016
C 1.2440 0.1156 3.0795
C 0.0768 0.1246 0.3886
C -0.2227 1.0900 -0.8209
H -1.6187 0.4905 1.6562
O 1.0298 -1.7657 -3.3901
C -1.2040 -0.3410 1.0903
H 0.7186 3.0328 2.7970
O 2.9052 -1.6501 0.7132
H 2.3858 0.1732 -1.1809
C 1.7298 -1.8443 0.5559
O -2.7154 1.3632 -3.2445
Br -4.0734 -0.5286 1.0839
P 1.2466 1.0828 1.5158
H -0.9881 -1.1325 1.8061
O 3.1192 -1.7066 -2.5780
H 0.0513 -1.7212 -0.7242
H 3.2325 -2.3581 -3.2827
C -2.0267 1.8502 -2.3833
H 0.1512 2.0940 -0.6083
H -0.7626 2.0986 2.5829
H -2.3196 -1.9173 0.0194
H -0.1279 3.1060 1.2632
H -0.1730 0.0084 -2.5463
N -2.2166 -0.1995 -1.1072
H 1.7390 0.7327 3.8299
C 0.1428 2.4434 2.0834
C 0.8109 -1.0453 -0.3245
C 1.4904 -0.3496 -1.5134
H -2.2030 1.7598 -0.2929
H 0.2417 -0.1198 3.4369
H -1.5789 2.8504 -2.4961
C -2.2854 -0.8398 0.1302
O 1.0600 -2.8328 1.1901
C 1.8334 -1.3344 -2.6043

CP(C)[C@@]12C[C@@H](Cl)CC[C@@H]1CCN(C(F)(F)F)[C@H]2C(=O)O, C13H20ClF3NO2P:

Frequencies (harmonic, cm-1): 48, 57, 60, 70, 87, 106, 118, 130, 162, 167, 184, 192, 206, 227, 239, 250, 264, 277, 288, 318, 325, 336, 358, 374, 388, 401, 443, 466, 476, 538, 563, 593, 600, 606, 634, 662, 682, 688, 724, 729, 747, 774, 790, 821, 827, 864, 878, 887, 895, 924, 936, 958, 965, 970, 1000, 1026, 1036, 1061, 1072, 1098, 1120, 1135, 1144, 1153, 1161, 1182, 1214, 1231, 1252, 1271, 1283, 1302, 1305, 1314, 1320, 1329, 1332, 1343, 1350, 1364, 1378, 1386, 1399, 1404, 1410, 1423, 1435, 1460, 1475, 1480, 1485, 1488, 1494, 1496, 1503, 1520, 1808, 3033, 3039, 3040, 3042, 3043, 3050, 3053, 3061, 3088, 3090, 3098, 3099, 3106, 3114, 3119, 3121, 3131, 3132, 3148, 3749
Zero-point energy: 868 kJ/mol
Entropy at 298.15 K (vibrations below 60 cm^-1 counted as 60): 620.7 J/(mol K)
Rotational constants (GHz): 0.405, 0.214, 0.186

41
CP(C)[C@@]12C[C@@H](Cl)CC[C@@H]1CCN(C(F)(F)F)[C@H]2C(=O)O
H 1.1541 -1.7074 -3.5872
H 0.4285 -3.1485 0.1091
H 3.8459 -1.3436 0.2538
C 1.0165 -0.9066 -2.8600
C -2.5141 -0.8052 0.4569
F 1.8531 3.2956 2.0858
Cl -2.7815 0.1690 -2.8450
C -0.9039 1.1150 -1.0450
O 1.9469 -1.3998 1.5019
P -0.1933 -1.5185 -1.6174
C 0.3810 0.9753 2.3452
H 1.8707 -2.7103 -0.8250
O 3.2675 -0.6883 -0.1600
N 1.0347 1.4408 1.1139
H -1.5974 1.3903 1.7116
H -0.3944 1.3599 -1.9777
C -0.2211 -0.0975 -0.3607
H -2.5485 -1.6254 -0.2605
C -2.4056 1.0301 -1.3035
C 1.1765 0.4122 0.0714
C 0.7993 -2.8864 -0.8797
H 0.6302 -3.7425 -1.5335
H 0.9546 0.1780 2.8197
H 1.9918 -0.6509 -2.4458
H -4.1938 0.1752 -0.4885
C -1.0173 0.5107 1.9898
H 1.6402 0.8897 -0.7883
H -0.6293 -1.4555 1.2612
H 0.3282 1.8188 3.0285
C -1.0601 -0.5327 0.8655
H -0.7576 1.9745 -0.3862
H -3.0748 -1.1237 1.3383
H -3.2995 1.1988 0.6101
F 3.1953 1.6283 1.9277
H -2.7688 2.0364 -1.4961
H -1.4888 0.0856 2.8778
C 2.1298 -0.6714 0.5614
F 2.6300 2.7118 0.1586
C -3.1891 0.4210 -0.1486
C 2.1577 2.2498 1.3163
H 0.6063 -0.0525 -3.3962